**Deprotonation enthalpies of CC(C)CN=CCC#N (computed, gas phase, 298.15 K, ±0.5 kcal/mol)**

ion formed	atom	deprotonation enthalpy (kcal/mol)
CC(C)CN=C[CH-]C#N	C	342.9